Conformers, computed (isolated molecules, atoms numbered as in the SMILES, hydrogens last, machine-learned potential, ±0.004 eV)

CCO[C@H]1CCC[C@H]2CCCC[C@H]2CN1

| conformer | shape | relative energy (eV) |
| --- | --- | --- |
| 1 | C1-C2-O3-C4 -173°; C2-O3-C4-C5 172° | 0.000 |
| 2 | C1-C2-O3-C4 -173°; C2-O3-C4-C5 168° | 0.019 |
| 3 | C1-C2-O3-C4 -88°; C2-O3-C4-C5 160°; C7 on C8 equatorial; C14 on C13 axial | 0.038 |
| 4 | C1-C2-O3-C4 176°; C2-O3-C4-C5 162° | 0.039 |

CCO[C@H]1CCC[C@H]2CCCC[C@@H]2CN1

| conformer | shape | relative energy (eV) |
| --- | --- | --- |
| 1 | C1-C2-O3-C4 -175°; C2-O3-C4-C5 171°; C7 on C8 equatorial; C14 on C13 equatorial | 0.000 |
| 2 | C1-C2-O3-C4 167°; C2-O3-C4-C5 69°; C7 on C8 equatorial; C14 on C13 equatorial | 0.062 |
| 3 | C1-C2-O3-C4 -84°; C2-O3-C4-C5 162°; C7 on C8 equatorial; C14 on C13 equatorial | 0.068 |
| 4 | C1-C2-O3-C4 68°; C2-O3-C4-C5 138°; C7 on C8 equatorial; C14 on C13 equatorial | 0.108 |
| 5 | C1-C2-O3-C4 86°; C2-O3-C4-C5 88°; C7 on C8 equatorial; C14 on C13 equatorial | 0.124 |

CCO[C@H]1CCC[C@@H]2CCCC[C@@H]2CN1

| conformer | shape | relative energy (eV) |
| --- | --- | --- |
| 1 | C1-C2-O3-C4 170°; C2-O3-C4-C5 156°; C7 on C8 equatorial; C14 on C13 axial | 0.000 |
| 2 | C1-C2-O3-C4 180°; C2-O3-C4-C5 165°; C7 on C8 axial; C14 on C13 equatorial | 0.018 |
| 3 | C1-C2-O3-C4 -72°; C2-O3-C4-C5 175°; C7 on C8 axial; C14 on C13 equatorial | 0.021 |
| 4 | C1-C2-O3-C4 -89°; C2-O3-C4-C5 156°; C7 on C8 equatorial; C14 on C13 axial | 0.047 |
| 5 | C1-C2-O3-C4 -86°; C2-O3-C4-C5 162°; C7 on C8 axial; C14 on C13 equatorial | 0.058 |

FC(F)(F)CSSCCc1ccccc1

| conformer | shape | relative energy (eV) |
| --- | --- | --- |
| 1 | F1-C2-C5-S6 -62°; C2-C5-S6-S7 81°; C5-S6-S7-C8 89°; S6-S7-C8-C9 -116°; S7-C8-C9-C10 66° | 0.000 |
| 2 | F1-C2-C5-S6 -179°; C2-C5-S6-S7 -98°; C5-S6-S7-C8 89°; S6-S7-C8-C9 56°; S7-C8-C9-C10 -178° | 0.016 |
| 3 | F1-C2-C5-S6 -179°; C2-C5-S6-S7 -98°; C5-S6-S7-C8 89°; S6-S7-C8-C9 53°; S7-C8-C9-C10 60° | 0.032 |

CO[C@H]1CCCC[C@H]1C(C)=O

| conformer | shape | relative energy (eV) |
| --- | --- | --- |
| 1 | C1-O2-C3-C4 71°; C7-C8-C9-C10 -136°; O2 on C3 equatorial; C9 on C8 axial | 0.000 |
| 2 | C1-O2-C3-C4 155°; C7-C8-C9-C10 -143°; O2 on C3 equatorial; C9 on C8 axial | 0.031 |
| 3 | C1-O2-C3-C4 167°; C7-C8-C9-C10 94°; O2 on C3 equatorial; C9 on C8 axial | 0.107 |
| 4 | C1-O2-C3-C4 72°; C7-C8-C9-C10 115°; O2 on C3 equatorial; C9 on C8 axial | 0.120 |
| 5 | C1-O2-C3-C4 -35°; C7-C8-C9-C10 -134°; O2 on C3 equatorial; C9 on C8 axial | 0.137 |

CO[C@H]1CCCC[C@@H]1C(C)=O

| conformer | shape | relative energy (eV) |
| --- | --- | --- |
| 1 | C1-O2-C3-C4 79°; C7-C8-C9-C10 127°; O2 on C3 equatorial; C9 on C8 equatorial | 0.000 |
| 2 | C1-O2-C3-C4 74°; C7-C8-C9-C10 -88°; O2 on C3 equatorial; C9 on C8 equatorial | 0.057 |
| 3 | C1-O2-C3-C4 72°; C7-C8-C9-C10 49°; O2 on C3 axial; C9 on C8 axial | 0.077 |
| 4 | C1-O2-C3-C4 -66°; C7-C8-C9-C10 -78°; O2 on C3 equatorial; C9 on C8 equatorial | 0.107 |
| 5 | C1-O2-C3-C4 65°; C7-C8-C9-C10 156°; O2 on C3 axial; C9 on C8 axial | 0.133 |